Computed isomers (isolated molecules, 298.15 K)

C11H13NO4 (±3 kJ/mol)

| isomer | ΔH relative to the lowest isomer listed (kJ/mol) |
| --- | --- |
| COC(=O)N[C@@H](C(=O)O)c1ccc(C)cc1 | 0.0 |
| CC(=O)OCNC(=O)OCc1ccccc1 | 18.4 |
| COc1ccc(CNC(=O)CC(=O)O)cc1 | 52.9 |
| COC(=O)c1ccc(OC)cc1NC(C)=O | 54.0 |
| CC(=O)Oc1cccc(C(=O)OCCN)c1 | 68.2 |
| COC(=O)c1cccc(OC(C)=O)c1CN | 75.7 |
| COC(=O)CNc1cccc(C(=O)OC)c1 | 80.1 |
| COCC(=O)Nc1cccc(OC(C)=O)c1 | 97.4 |
| COC(=O)[C@@H](O)C(=O)Cc1ccc(N)cc1 | 97.8 |
| CC(=O)OCC(=N)OCOc1ccccc1 | 148.9 |
| CC[C@@H](Cc1ccc([N+](=O)[O-])cc1)C(=O)O | 287.2 |
| COC/C=C/[C@@H](O)c1ccc([N+](=O)[O-])cc1 | 489.7 |

C7H8N2O (±0.8 kJ/mol)

| isomer | ΔH relative to the lowest isomer listed (kJ/mol) |
| --- | --- |
| C=C(C#N)/C=C\NC(C)=O | 0.0 |
| C=C(C#N)/C=C/NC(C)=O | 6.3 |

C19H30OSi (±1.3 kJ/mol)

| isomer | ΔH relative to the lowest isomer listed (kJ/mol) |
| --- | --- |
| C[C@@H](C[Si](C)(C)[C@@H]1CCOC1)[C@@H]1CCc2ccccc2C1 | 0.0 |
| C[C@@H](C[Si](C)(C)[C@H]1CCOC1)[C@@H]1CCc2ccccc2C1 | 0.0 |
| C[C@@H](C[Si](C)(C)[C@@H]1CCOC1)[C@H]1CCc2ccccc2C1 | 0.1 |
| C[C@@H](C[Si](C)(C)[C@H]1CCOC1)[C@H]1CCc2ccccc2C1 | 0.1 |

C5H7NO3 (±1.7 kJ/mol)

| isomer | ΔH relative to the lowest isomer listed (kJ/mol) |
| --- | --- |
| OCc1coc(CO)n1 | 0.0 |
| COc1nc(CO)co1 | 16.2 |
| COc1coc(CO)n1 | 36.4 |
| COc1coc(OC)n1 | 52.9 |
| OCc1cc(CO)on1 | 105.0 |
| COc1cc(CO)no1 | 128.6 |
| COCc1conc1O | 132.0 |
| COc1oncc1CO | 138.4 |
| COc1cc(OC)on1 | 149.4 |